Computed electron affinities of radicals (gas phase, 298.15 K, from a machine-learned potential, ±0.5 kcal/mol):

radical: anion; electron affinity (kcal/mol)
CC(C)[CH]C(=O)OCO: CC(C)[CH-]C(=O)OCO; 46.1